Geometry, computed (isolated molecules, Å, at the energy minimum)

C=CC(=O)/C=C/[C@H](O)[S@](C)=O, C7H10O3S:

21
C7H10O3S
H 2.0517 -3.9559 1.2599
C -1.1747 0.7756 -0.3983
H 2.7428 -1.8696 -0.8985
H -1.3722 -0.7128 1.2212
O -0.4002 1.0611 -1.5110
C 1.9244 -3.0768 0.6418
C 0.3445 -1.1310 0.1067
H -2.2262 0.7059 -0.6828
C -0.7510 -0.4219 0.3808
C -2.1011 3.3311 -0.2269
H -1.8171 3.2760 -1.2755
S -1.0110 2.2676 0.7204
C 0.6916 -2.3133 0.9399
H 0.3217 1.6349 -1.1820
H 3.7172 -3.3556 -0.4215
O 0.3775 2.7110 0.3943
H 0.9629 -0.8575 -0.7347
C 2.8368 -2.7470 -0.2764
H -3.1300 3.0088 -0.0745
O -0.0238 -2.6697 1.8613
H -1.9640 4.3389 0.1557

Rotational constants (GHz): 2.144, 0.423, 0.398

C=CC(=O)/C=C/[C@H](O)[S@@](C)=O, C7H10O3S:

21
C7H10O3S
H -0.1799 -1.2364 -0.2731
H -1.1637 0.5508 2.5996
H 3.4232 -1.9853 -1.3900
C 1.5529 -2.9535 -1.4540
O 2.8763 -0.0052 0.0666
O -3.1026 2.1929 1.1964
C 2.0137 -0.8019 -0.2646
C -1.0963 0.5819 1.5058
H -1.5858 1.4509 -1.0701
H -2.8833 0.2294 0.9902
H 1.0775 0.9113 1.4903
C 2.3825 -1.9705 -1.0941
H -0.1107 2.4109 -0.7113
H 1.9062 -3.7813 -2.0513
S -1.6169 2.3366 1.1366
O -2.0340 -0.2413 0.9022
H -1.6642 3.2382 -1.0178
C -1.1917 2.3514 -0.6039
C 0.5978 -0.6192 0.1500
C 0.2860 0.3102 1.0560
H 0.5131 -2.9699 -1.1635

Rotational constants (GHz): 2.123, 0.438, 0.407

C=CC(=O)/C=C\[C@H](O)[S@](C)=O, C7H10O3S:

21
C7H10O3S
H -0.8057 2.7640 -2.3021
O -0.0187 0.9490 -0.7508
C -0.7874 -1.5699 0.3622
S 0.9455 -0.0277 1.8459
O 1.3038 -2.5075 1.0638
C 0.6804 -1.3763 0.5603
H -2.6554 -0.9919 -0.3954
H 2.3434 1.0545 0.2684
H -3.1096 0.7815 -1.9073
H 1.4053 -2.3456 2.0278
C -1.1499 0.5136 -0.9281
C 2.5229 0.5371 1.2077
H -1.1841 -2.4778 0.7995
C -1.6088 -0.7371 -0.2967
C -1.7958 2.3478 -2.4263
C -2.1260 1.2183 -1.7979
O 1.2629 -0.8557 3.0533
H 1.1664 -1.0315 -0.3497
H 2.9340 1.2164 1.9500
H -2.4973 2.8639 -3.0642
H 3.1742 -0.3251 1.0796

Rotational constants (GHz): 1.878, 0.568, 0.490